One bond to hydrogen stretched or pressed, calculated positions (Å) and forces (eV/Å, ±0.009). Atoms in the order of the SMILES, hydrogens last

molecule	bond	relaxed length (Å)	length (Å)	force on H, away from its neighbour (eV/Å)	energy above the relaxed shape (eV)
CC(=O)N[C@H]1C=C(C(C)=O)C1	C11–H22	1.08	0.95	6.43	0.37

CC(=O)N[C@H]1C=C(C(C)=O)C1

atom x y z Fx Fy Fz
C1 -3.84 1.06 0.30 0.01 0.02 0.01
C2 -2.81 -0.04 0.40 0.02 -0.02 -0.01
O3 -3.12 -1.22 0.40 0.01 0.02 0.00
N4 -1.52 0.38 0.51 -0.03 0.02 -0.01
C5 -0.42 -0.54 0.55 0.03 0.07 -0.05
C6 0.51 -0.61 -0.65 0.01 -0.03 -0.04
C7 1.60 -0.27 0.07 -0.04 0.05 -0.11
C8 3.03 -0.15 -0.23 -0.04 -0.01 0.01
C9 3.46 -0.40 -1.65 0.02 -0.03 -0.03
O10 3.82 0.14 0.65 0.03 0.01 0.02
C11 0.84 -0.09 1.37 -1.65 3.72 -4.60
H12 -4.31 1.00 -0.68 -0.01 0.00 -0.01
H13 -4.61 0.89 1.05 0.00 0.00 0.01
H14 -3.42 2.05 0.43 -0.01 -0.01 0.00
H15 -1.32 1.36 0.42 0.01 -0.02 0.01
H16 -0.82 -1.51 0.85 0.00 -0.02 0.01
H17 0.34 -0.87 -1.68 0.01 0.00 0.02
H18 4.54 -0.29 -1.73 -0.02 0.00 0.00
H19 2.97 0.30 -2.32 0.00 0.00 0.00
H20 3.17 -1.41 -1.96 0.01 0.02 0.01
H21 0.78 0.94 1.72 -0.03 0.06 -0.10
H22 1.09 -0.66 2.09 1.69 -3.85 4.86